Calculated conformers (gas phase, atoms numbered as in the SMILES, hydrogens last, ±0.004 eV):

**C[Si](C)(C)[C@@H]1C[C@@H]1CC(=O)O**

| conformer | shape | relative energy (eV) |
| --- | --- | --- |
| 1 | C1-Si2-C5-C6 -79°; C6-C7-C8-C9 -149°; C7-C8-C9-O10 112°; C8-C9-O11-H27 178° | 0.000 |
| 2 | C1-Si2-C5-C6 130°; C6-C7-C8-C9 -160°; C7-C8-C9-O10 -14°; C8-C9-O11-H27 178° | 0.012 |
| 3 | C1-Si2-C5-C6 -107°; C6-C7-C8-C9 87°; C7-C8-C9-O10 10°; C8-C9-O11-H27 -179° | 0.036 |
| 4 | C1-Si2-C5-C6 -100°; C6-C7-C8-C9 88°; C7-C8-C9-O10 12°; C8-C9-O11-H27 -178° | 0.038 |

**C=CN(/C(=N\O)NO)S(=O)(=O)c1cnccc1SC**

| conformer | shape | relative energy (eV) |
| --- | --- | --- |
| 1 | C1-C2-N3-C4 -14°; C2-N3-C4-N5 -55°; C4-N5-O6-H23 -180°; N3-C4-N7-O8 -59°; C4-N7-O8-H25 101°; hydrogen bond O8-H···O11 2.04 Å | 0.000 |
| 2 | C1-C2-N3-C4 -156°; C2-N3-C4-N5 71°; C4-N5-O6-H23 7°; N3-C4-N7-O8 59°; C4-N7-O8-H25 -103°; hydrogen bond O8-H···O10 2.08 Å | 0.044 |
| 3 | C1-C2-N3-C4 10°; C2-N3-C4-N5 63°; C4-N5-O6-H23 179°; N3-C4-N7-O8 65°; C4-N7-O8-H25 -124° | 0.082 |
| 4 | C1-C2-N3-C4 -5°; C2-N3-C4-N5 63°; C4-N5-O6-H23 -6°; N3-C4-N7-O8 50°; C4-N7-O8-H25 -115° | 0.140 |
| 5 | C1-C2-N3-C4 -24°; C2-N3-C4-N5 82°; C4-N5-O6-H23 12°; N3-C4-N7-O8 58°; C4-N7-O8-H25 -108° | 0.184 |

**C=C/C=C(/O)C(=O)Br**

| conformer | shape | relative energy (eV) |
| --- | --- | --- |
| 1 | C1-C2-C3-C4 180°; C3-C4-O5-H13 -179°; C3-C4-C6-O7 0° | 0.000 |
| 2 | C1-C2-C3-C4 -179°; C3-C4-O5-H13 -180°; C3-C4-C6-O7 180°; hydrogen bond O5-H···O7 2.01 Å | 0.092 |
| 3 | C1-C2-C3-C4 180°; C3-C4-O5-H13 0°; C3-C4-C6-O7 1° | 0.158 |
| 4 | C1-C2-C3-C4 -41°; C3-C4-O5-H13 165°; C3-C4-C6-O7 23° | 0.255 |
| 5 | C1-C2-C3-C4 54°; C3-C4-O5-H13 178°; C3-C4-C6-O7 -169°; hydrogen bond O5-H···O7 2.04 Å | 0.321 |

**C=C/C=C(\O)C(=O)Br**

| conformer | shape | relative energy (eV) |
| --- | --- | --- |
| 1 | C1-C2-C3-C4 180°; C3-C4-O5-H13 180°; C3-C4-C6-O7 180°; hydrogen bond O5-H···O7 2.09 Å | 0.000 |
| 2 | C1-C2-C3-C4 180°; C3-C4-O5-H13 180°; C3-C4-C6-O7 0° | 0.068 |
| 3 | C1-C2-C3-C4 0°; C3-C4-O5-H13 179°; C3-C4-C6-O7 -180°; hydrogen bond O5-H···O7 2.05 Å | 0.091 |
| 4 | C1-C2-C3-C4 0°; C3-C4-O5-H13 -180°; C3-C4-C6-O7 0° | 0.151 |
| 5 | C1-C2-C3-C4 -180°; C3-C4-O5-H13 1°; C3-C4-C6-O7 0° | 0.254 |